## Calculated conformers (isolated molecules, atoms numbered as in the SMILES, hydrogens last, machine-learned potential, ±0.1 kcal/mol)

### COCC(=O)CN(C)C

conformer: shape | energy above the lowest (kcal/mol)
- 1: C1-O2-C3-C4 74°; O2-C3-C4-O5 0°; C3-C4-C6-N7 -41°; C4-C6-N7-C8 -71° | 0.00
- 2: C1-O2-C3-C4 77°; O2-C3-C4-O5 -5°; C3-C4-C6-N7 44°; C4-C6-N7-C8 70° | 0.11
- 3: C1-O2-C3-C4 -172°; O2-C3-C4-O5 -143°; C3-C4-C6-N7 59°; C4-C6-N7-C8 73° | 0.14
- 4: C1-O2-C3-C4 173°; O2-C3-C4-O5 147°; C3-C4-C6-N7 -64°; C4-C6-N7-C8 160° | 0.17
- 5: C1-O2-C3-C4 -180°; O2-C3-C4-O5 -178°; C3-C4-C6-N7 179°; C4-C6-N7-C8 65° | 0.51

### CO/C(CS(C)(=O)=O)=N/CCC(=O)O

- 1: C1-O2-C3-C4 177°; O2-C3-C4-S5 -96°; C3-C4-S5-C6 175°; C3-N9-C10-C11 119°; N9-C10-C11-C12 -71° | 0.00
- 2: C1-O2-C3-C4 -179°; O2-C3-C4-S5 92°; C3-C4-S5-C6 -63°; C3-N9-C10-C11 119°; N9-C10-C11-C12 175° | 0.06
- 3: C1-O2-C3-C4 179°; O2-C3-C4-S5 -87°; C3-C4-S5-C6 65°; C3-N9-C10-C11 -170°; N9-C10-C11-C12 -175° | 1.20
- 4: C1-O2-C3-C4 180°; O2-C3-C4-S5 -95°; C3-C4-S5-C6 59°; C3-N9-C10-C11 136°; N9-C10-C11-C12 55° | 1.29
- 5: C1-O2-C3-C4 -177°; O2-C3-C4-S5 94°; C3-C4-S5-C6 -180°; C3-N9-C10-C11 120°; N9-C10-C11-C12 178° | 1.87

### OB(O)C[C@@H](F)c1cccs1

- 1: H12-O1-B2-O3 -178°; O1-B2-O3-H13 2°; O1-B2-C4-C5 26°; B2-C4-C5-F6 177°; C4-C5-C7-C8 126° | 0.00
- 2: H12-O1-B2-O3 -1°; O1-B2-O3-H13 178°; O1-B2-C4-C5 -44°; B2-C4-C5-F6 174°; C4-C5-C7-C8 113° | 0.92
- 3: H12-O1-B2-O3 2°; O1-B2-O3-H13 -178°; O1-B2-C4-C5 49°; B2-C4-C5-F6 60°; C4-C5-C7-C8 125° | 1.50